Geometry, calculated (gas phase, Å, at the energy minimum):

**COB(O)c1cnc(NS(=O)(=O)[C@H]2CCC[C@@H](P(C)C)C2)cn1, C13H23BN3O4PS**

46
COB(O)c1cnc(NS(=O)(=O)[C@H]2CCC[C@@H](P(C)C)C2)cn1
S -0.428 -2.270 1.621
C -2.128 0.450 1.856
C -0.795 2.364 3.153
H 3.261 -0.948 -2.410
H 1.808 -0.354 1.582
N -0.494 -1.124 2.812
H 1.085 -3.399 -0.540
N -2.563 1.695 1.721
H -0.373 -3.666 -4.898
H -3.846 3.455 1.042
B -2.473 4.128 2.177
H -2.003 6.904 1.708
C 1.336 -1.868 -2.040
P 1.461 -3.081 -3.437
H 1.449 -1.033 -4.807
O 0.335 -3.332 2.190
C 2.042 -1.949 -4.765
H -0.438 -2.771 -1.166
H 2.421 -1.949 1.141
C 1.886 -1.074 0.765
H -0.764 -2.184 -4.004
C 2.648 -0.458 -0.404
H 0.779 -0.991 -2.398
H -2.019 7.074 3.474
C -2.374 6.479 2.638
H -0.872 -3.774 -3.216
H 3.302 -2.305 -1.296
C 2.726 -1.421 -1.585
C 0.502 -1.510 0.303
H 3.089 -1.693 -4.617
H 0.315 -1.150 3.419
H 1.961 -2.464 -5.722
H -2.671 -0.341 1.360
O -3.560 4.310 1.385
H -3.461 6.480 2.619
O -1.867 5.159 2.807
H -0.096 -0.639 0.014
H -0.266 3.141 3.687
N -0.326 1.120 3.279
H 2.147 0.462 -0.718
H 3.651 -0.178 -0.080
C -0.992 0.172 2.631
C -0.308 -3.174 -3.928
O -1.756 -2.480 1.146
C 0.572 -2.491 -0.869
C -1.901 2.678 2.370

Rotational constants (GHz): 0.337, 0.099, 0.088

**COB(O)c1cnc(Oc2cccc(F)c2)nn1, C10H9BFN3O3**

27
COB(O)c1cnc(Oc2cccc(F)c2)nn1
O 1.216 4.494 -0.608
H 1.134 4.155 -1.507
O -0.357 -1.365 -1.925
C -1.226 -4.790 0.267
C 0.542 2.080 -0.240
H 0.627 5.765 1.714
C -1.959 -2.743 -0.813
C 1.315 5.015 2.098
F -3.489 -4.170 0.235
C -2.219 -3.901 -0.103
N 0.522 1.943 -1.575
C -0.064 -0.223 -1.287
C 0.085 -4.501 -0.096
H 1.401 -3.112 -1.100
H 0.237 1.063 1.642
N -0.078 -0.197 0.042
C 0.232 0.982 0.563
H 0.876 -5.184 0.179
O 0.968 3.720 1.613
B 0.930 3.511 0.279
H -1.483 -5.681 0.818
C -0.640 -2.486 -1.149
H -2.754 -2.069 -1.092
H 1.255 4.981 3.181
N 0.214 0.781 -2.122
H 2.326 5.278 1.794
C 0.389 -3.347 -0.808

Rotational constants (GHz): 1.092, 0.163, 0.156

**COB(O)c1cncnc1CN, C6H10BN3O2**

22
COB(O)c1cncnc1CN
H -3.323 -0.096 -1.010
H 1.317 3.381 -1.236
C -0.721 -0.913 0.894
N -2.392 -0.448 -0.832
H 2.602 -0.695 0.512
C -2.068 -0.304 0.596
H 3.044 2.960 -1.222
C 0.480 -0.386 0.399
C 0.416 -2.547 1.989
H -1.110 0.653 -1.429
C 1.630 -1.053 0.824
C 2.041 2.588 -1.410
H -2.794 -0.783 1.253
N -0.757 -1.994 1.682
N 1.621 -2.132 1.612
B 0.626 0.850 -0.573
H 1.957 2.262 -2.445
H -2.396 -1.429 -1.084
O 1.819 1.500 -0.519
H -2.044 0.763 0.819
O -0.330 1.250 -1.439
H 0.381 -3.427 2.619

Rotational constants (GHz): 1.330, 0.762, 0.505